Vibrations, computed (gas phase, harmonic)

FC[C@@H](Br)CCl, C3H5BrClF:

Vibrational wavenumbers, cm⁻¹: 77, 125, 184, 231, 252, 330, 583, 656, 760, 891, 946, 1012, 1094, 1148, 1187, 1216, 1286, 1315, 1381, 1423, 1490, 1507, 3070, 3113, 3119, 3133, 3184
Zero-point energy: 2.152 eV
Entropy at 298.15 K (vibrations below 60 cm^-1 counted as 60): 362.5 J/(mol K)
Rotational constants (GHz): 2.952, 0.945, 0.771

C[P@@](C[Si](C)(C)C)c1cnc(F)nn1, C8H15FN3PSi:

Vibrational wavenumbers, cm⁻¹: 13, 33, 39, 91, 102, 134, 152, 157, 167, 180, 192, 197, 209, 220, 229, 245, 289, 313, 376, 390, 405, 491, 563, 591, 645, 653, 667, 677, 686, 704, 707, 712, 770, 779, 801, 819, 860, 866, 874, 885, 904, 915, 985, 1063, 1073, 1078, 1127, 1164, 1288, 1290, 1297, 1311, 1318, 1343, 1405, 1446, 1458, 1460, 1461, 1469, 1470, 1471, 1475, 1478, 1544, 1591, 3014, 3024, 3026, 3026, 3032, 3076, 3105, 3107, 3109, 3110, 3111, 3112, 3127, 3129, 3183
Zero-point energy: 6.079 eV
Entropy at 298.15 K (vibrations below 60 cm^-1 counted as 60): 556.0 J/(mol K)
Rotational constants (GHz): 0.810, 0.345, 0.291

O=C(O)/C=N/Cc1ccc(Cl)cc1, C9H8ClNO2:

Vibrational wavenumbers, cm⁻¹: 9, 29, 49, 115, 170, 180, 250, 263, 308, 371, 414, 421, 427, 498, 562, 643, 657, 682, 704, 725, 748, 824, 841, 857, 927, 963, 971, 982, 1006, 1037, 1062, 1121, 1125, 1197, 1220, 1235, 1260, 1312, 1328, 1339, 1381, 1417, 1440, 1499, 1533, 1625, 1648, 1699, 1840, 3019, 3093, 3097, 3179, 3184, 3214, 3215, 3640
Zero-point energy: 4.250 eV
Entropy at 298.15 K (vibrations below 60 cm^-1 counted as 60): 454.7 J/(mol K)
Rotational constants (GHz): 1.776, 0.248, 0.245

CP(C)[C@@H](C(=O)c1cc[nH]c1)n1cnnn1, C9H12N5OP:

Vibrational wavenumbers, cm⁻¹: 22, 45, 52, 85, 95, 104, 138, 182, 198, 203, 215, 250, 256, 282, 302, 340, 374, 511, 539, 592, 642, 649, 682, 698, 727, 731, 732, 742, 779, 815, 840, 865, 883, 888, 893, 902, 920, 956, 972, 982, 1031, 1049, 1093, 1103, 1117, 1159, 1168, 1173, 1206, 1279, 1295, 1323, 1338, 1340, 1384, 1433, 1458, 1461, 1469, 1469, 1474, 1480, 1505, 1543, 1590, 1723, 3033, 3035, 3095, 3121, 3123, 3134, 3134, 3266, 3270, 3284, 3323, 3681
Zero-point energy: 5.843 eV
Entropy at 298.15 K (vibrations below 60 cm^-1 counted as 60): 526.3 J/(mol K)
Rotational constants (GHz): 0.866, 0.317, 0.285